Reaction energies, calculated (gas phase, 298.15 K, from a machine-learned potential, ±0.7 kcal/mol)

{"reaction": "CCC(=O)N(C)CC(F)(F)F + NC=O (formamide) = CN(CC(F)(F)F)C(=O)CC(N)=O + C (methane)", "type": "reverse of the exchange of groups with methane", "reaction_enthalpy_kcal_per_mol": -9.4, "delta_g_kcal_per_mol": -6.7}
{"reaction": "O=CO[SiH2]c1ccc(Cl)cc1 + [H][H] (hydrogen) = OCO[SiH2]c1ccc(Cl)cc1", "type": "reverse of the loss of hydrogen from the alcohol", "reaction_enthalpy_kcal_per_mol": -4.0, "delta_g_kcal_per_mol": 4.4}
{"reaction": "C#Cc1ccc(-c2ccc([N+](=O)[O-])cc2)cn1 + O (water) = C#Cc1ccc(-c2ccccc2)cn1 + O[N+](=O)[O-] (nitric acid)", "type": "reverse of the nitration of the aromatic ring with nitric acid", "reaction_enthalpy_kcal_per_mol": 30.0, "delta_g_kcal_per_mol": 28.5}
{"reaction": "O=[N+]([O-])N1CCNCC1Cl + Cl (hydrogen chloride) = O=[N+]([O-])N1CCNCC1 + ClCl (chlorine)", "type": "reverse of the chlorination of a saturated carbon", "reaction_enthalpy_kcal_per_mol": 30.1, "delta_g_kcal_per_mol": 29.3}
{"reaction": "CNC(=O)CCC(=O)N(C)C + O (water) = CN(C)C(=O)CCC(=O)O + CN (methylamine)", "type": "reverse of the condensation of the acid with methylamine", "reaction_enthalpy_kcal_per_mol": 8.0, "delta_g_kcal_per_mol": 7.5}
{"reaction": "CCO (ethanol) + COC(=O)C(N)C(=O)O = CCOC(=O)C(N)C(=O)OC + O (water)", "type": "reverse of the hydrolysis of the C(=O)-O bond", "reaction_enthalpy_kcal_per_mol": -4.4, "delta_g_kcal_per_mol": -3.4}
{"reaction": "CO (methanol) + O=C(O)CNS(=O)(=O)c1cccc([N+](=O)[O-])c1 = COC(=O)CNS(=O)(=O)c1cccc([N+](=O)[O-])c1 + O (water)", "type": "reverse of the hydrolysis of the C(=O)-O bond", "reaction_enthalpy_kcal_per_mol": -7.9, "delta_g_kcal_per_mol": -6.2}
{"reaction": "C=C (ethylene) + CC1CCN([N+](=O)[O-])C1 = C=CC1CCN([N+](=O)[O-])C1 + C (methane)", "type": "reverse of the exchange of groups with methane", "reaction_enthalpy_kcal_per_mol": -4.7, "delta_g_kcal_per_mol": -4.0}
{"reaction": "CN=C1CCC(C(C)=O)CC1C(C)C + O (water) = CC(=O)C1CCC(=O)C(C(C)C)C1 + CN (methylamine)", "type": "reverse of the imine formation with methylamine", "reaction_enthalpy_kcal_per_mol": -0.2, "delta_g_kcal_per_mol": -1.7}
{"reaction": "CSc1cc(Cl)ncc1CN + Cl (hydrogen chloride) = CSc1ccncc1CN + ClCl (chlorine)", "type": "reverse of the chlorination of the aromatic ring", "reaction_enthalpy_kcal_per_mol": 31.0, "delta_g_kcal_per_mol": 30.5}
{"reaction": "CC1CC1 (methylcyclopropane) + O=C(O)CNOC(F)(F)F = O=C(O)C(NOC(F)(F)F)C1CC1 + C (methane)", "type": "reverse of the exchange of groups with methane", "reaction_enthalpy_kcal_per_mol": -4.0, "delta_g_kcal_per_mol": -1.5}
{"reaction": "O=[N+]([O-])c1cc(Br)nc(Br)n1 + O (water) = Brc1ccnc(Br)n1 + O[N+](=O)[O-] (nitric acid)", "type": "reverse of the nitration of the aromatic ring with nitric acid", "reaction_enthalpy_kcal_per_mol": 23.8, "delta_g_kcal_per_mol": 22.5}